Calculated bonds broken and formed (gas phase, 298.15 K, bond dissociation enthalpies in kcal/mol, ±0.5 kcal/mol):

CCC1CCCC1CO + hydrogen peroxide, OO -> OCC1CCCC1O + ethanol, CCO: ΔH -52.9 kcal/mol
  broken: C-C in CCC1CCCC1CO 85.6, O-O in hydrogen peroxide, OO 50.1
  formed: C-O in OCC1CCCC1O 94.7, C-O in ethanol, CCO 93.9